Proton affinities (computed, isolated molecules, 298.15 K, machine-learned potential, ±0.7 kcal/mol):

CSC(C#N)(ONC1([Si](C)(C)C)CCOS1)n1cnnc1C:

ion formed: atom; proton affinity (kcal/mol)
CSC(C#N)(ONC1([Si](C)(C)C)CCOS1)n1cn[nH+]c1C: N; 232.9
CSC(C#N)(ONC1([Si](C)(C)C)CCOS1)n1c[nH+]nc1C: N; 231.6
CSC(C#N)(O[NH2+]C1([Si](C)(C)C)CCOS1)n1cnnc1C: N; 208.6
CSC(C#N)(ONC1([Si](C)(C)C)CCO[SH+]1)n1cnnc1C: S; 203.7
CSC(C#[NH+])(ONC1([Si](C)(C)C)CCOS1)n1cnnc1C: N; 184.4

CSC(C(=O)NC(C)=O)C(C)c1ccc(C(C)=O)nn1:

CSC(C(=O)NC(C)=O)C(C)c1ccc(C(C)=O)n[nH+]1: N; 227.7
CSC(C(=O)NC(C)=O)C(C)c1ccc(C(C)=O)[nH+]n1: N; 224.2
CSC(C(=[OH+])NC(C)=O)C(C)c1ccc(C(C)=O)nn1: O; 219.7
CSC(C(=O)NC(C)=[OH+])C(C)c1ccc(C(C)=O)nn1: O; 212.9
CSC(C(=O)NC(C)=O)C(C)c1ccc(C(C)=[OH+])nn1: O; 205.3
C[SH+]C(C(=O)NC(C)=O)C(C)c1ccc(C(C)=O)nn1: S; 205.1

CSC(C(=O)c1ccccn1)c1ccns1:

CSC(C(=O)c1ccccn1)c1cc[nH+]s1: N; 225.7
CSC(C(=O)c1cccc[nH+]1)c1ccns1: N; 220.9
CSC(C(=[OH+])c1ccccn1)c1ccns1: O; 207.7
C[SH+]C(C(=O)c1ccccn1)c1ccns1: S; 203.9

CSC(C)(C)c1cccnc1:

CSC(C)(C)c1ccc[nH+]c1: N; 227.2
C[SH+]C(C)(C)c1cccnc1: S; 204.3